Enthalpies of isomers, calculated (gas phase, 298.15 K)

C10H12O3 (±0.6 kcal/mol)

| isomer | ΔH relative to the lowest isomer listed (kcal/mol) |
| --- | --- |
| COC/C(O)=C/Oc1ccccc1 | 13.0 |
| COc1ccc(C/C(O)=C/O)cc1 | 0.0 |

C11H10Cl2 (±0.2 kcal/mol)

| isomer | ΔH relative to the lowest isomer listed (kcal/mol) |
| --- | --- |
| C=C(/C=C/CCl)c1ccc(Cl)cc1 | 0.0 |
| C=C(/C=C\CCl)c1ccc(Cl)cc1 | 2.1 |

C13H18F2N4O2S (±0.3 kcal/mol)

| isomer | ΔH relative to the lowest isomer listed (kcal/mol) |
| --- | --- |
| C[C@@H](c1ncsn1)[C@@H]1C[C@@H](NC(=O)NC2CC2)[C@H](F)[C@@H](F)O1 | 0.0 |
| C[C@@H](c1ncsn1)[C@@H]1C[C@H](NC(=O)NC2CC2)[C@H](F)[C@H](F)O1 | 2.3 |
| C[C@@H](c1ncsn1)[C@@H]1C[C@H](NC(=O)NC2CC2)[C@@H](F)[C@H](F)O1 | 2.1 |
| C[C@@H](c1ncsn1)[C@@H]1C[C@H](NC(=O)NC2CC2)[C@@H](F)[C@@H](F)O1 | 2.1 |